Reaction enthalpies from bond strengths, calculated (gas phase, 298.15 K, bond dissociation enthalpies in kJ/mol, machine-learned potential, ±1.8 kJ/mol)

C=COOC + hydrogen chloride (Cl) -> chloromethane (CCl) + C=COO: ΔH 5 kJ/mol
  broken: C-O in C=COOC 288, Cl-H in hydrogen chloride (Cl) 431
  formed: C-Cl in chloromethane (CCl) 350, O-H in C=COO 364